Reaction enthalpies from bond strengths (computed, gas phase, 298.15 K, bond dissociation enthalpies in kcal/mol, ±0.5 kcal/mol)

O=CC1CC(=O)OC1=O + water (O) → O=CC1(O)CC(=O)OC1=O + hydrogen ([H][H]); broken C-H in O=CC1CC(=O)OC1=O 88.6, O-H in water (O) 118.6; formed C-O in O=CC1(O)CC(=O)OC1=O 82.5, H-H in hydrogen ([H][H]) 104.1; ΔH 207.2 - 186.6 = 20.6 kcal/mol

C=CC(N)C(=O)NCF + hydrogen chloride (Cl) → C=CC(N)C(=O)NC(F)Cl + hydrogen ([H][H]); broken C-H in C=CC(N)C(=O)NCF 98.6, Cl-H in hydrogen chloride (Cl) 103.0; formed C-Cl in C=CC(N)C(=O)NC(F)Cl 82.8, H-H in hydrogen ([H][H]) 104.1; ΔH 201.6 - 186.9 = 14.7 kcal/mol

COC(=O)C(C)CC#N + water (O) → methanol (CO) + COC(=O)CCC#N; broken C-C in COC(=O)C(C)CC#N 85.6, O-H in water (O) 118.6; formed C-O in methanol (CO) 91.8, C-H in COC(=O)CCC#N 96.1; ΔH 204.2 - 187.9 = 16.3 kcal/mol

C#CC(C)CCN(C)C + water (O) → methanol (CO) + C#CCCCN(C)C; broken C-C in C#CC(C)CCN(C)C 77.8, O-H in water (O) 118.6; formed C-O in methanol (CO) 91.8, C-H in C#CCCCN(C)C 89.3; ΔH 196.4 - 181.1 = 15.3 kcal/mol

NC(=O)CC=CCS + hydrogen chloride (Cl) → NCl + O=CCC=CCS; broken N-C in NC(=O)CC=CCS 98.8, Cl-H in hydrogen chloride (Cl) 103.0; formed N-Cl in NCl 61.3, C-H in O=CCC=CCS 89.2; ΔH 201.8 - 150.5 = 51.3 kcal/mol